**Electron affinities of radicals (calculated, isolated molecules, 298.15 K, ±2 kJ/mol)**

radical	anion	electron affinity (kJ/mol)
[CH2]S(=O)(=O)C1COC1=O	[CH2-]S(=O)(=O)C1COC1=O	268.6
CS(=O)(=O)[C]1COC1=O	CS(=O)(=O)[C-]1COC1=O	318.1